# Geometry (computed, isolated molecules, Å, at the energy minimum)

42
C14H23F3OS
H 2.54 1.20 -1.27
F 4.30 -0.53 -0.73
H 0.46 -1.96 -1.50
S -1.94 1.78 1.76
H -0.92 -2.14 -0.45
H 1.63 -3.28 0.48
C -1.19 -0.17 -2.66
H -2.11 3.08 3.79
H -1.70 -1.09 1.34
C 1.80 0.40 -1.21
C 0.82 -1.27 0.48
H -2.36 0.10 3.41
H 0.27 1.61 -0.33
F 3.09 -2.26 -1.17
C -1.21 1.31 -3.04
O 0.24 -0.36 1.44
C -2.79 2.80 2.98
H -0.77 -1.59 2.76
C -0.66 -0.14 -1.22
H -2.16 -0.66 -2.75
H 0.12 2.89 -2.30
C -0.95 -0.77 2.07
H 0.18 -3.08 1.44
C 2.08 -0.47 0.03
H 2.35 0.17 0.87
H -0.72 0.75 3.56
H -3.12 3.70 2.47
H 1.72 -2.46 2.05
H -2.04 1.80 -2.53
H 0.91 1.63 -3.23
F 3.80 -1.90 0.84
H 1.93 -0.20 -2.11
C -1.48 0.41 2.86
C 0.40 0.99 -1.22
H -1.33 1.49 -4.11
C 3.31 -1.30 -0.25
C 0.13 1.82 -2.49
C 1.11 -2.60 1.16
C -0.11 -1.46 -0.71
H -3.65 2.28 3.39
H -0.48 -0.70 -3.30
H -1.49 0.18 -0.58

Structure: CSCCO[C@@]1(C)C[C@@H]2CCC[C@@H]2C[C@@H]1C(F)(F)F